## Calculated conformers of C#CCC(=C)/C=C\[S@@](C)=O (isolated molecules, atoms numbered as in the SMILES, hydrogens last, ±0.004 eV)

{"conformer": "1", "shape": "C2-C3-C4-C5 112°; C3-C4-C6-C7 -5°; C6-C7-S8-C9 120°", "delta_e_ev": 0.000}
{"conformer": "2", "shape": "C2-C3-C4-C5 -2°; C3-C4-C6-C7 138°; C6-C7-S8-C9 114°", "delta_e_ev": 0.042}
{"conformer": "3", "shape": "C2-C3-C4-C5 -122°; C3-C4-C6-C7 137°; C6-C7-S8-C9 115°", "delta_e_ev": 0.051}
{"conformer": "4", "shape": "C2-C3-C4-C5 123°; C3-C4-C6-C7 141°; C6-C7-S8-C9 114°", "delta_e_ev": 0.070}
{"conformer": "5", "shape": "C2-C3-C4-C5 -1°; C3-C4-C6-C7 -138°; C6-C7-S8-C9 70°", "delta_e_ev": 0.091}